# Calculated tautomeric equilibria (gas phase, 298.15 K, machine-learned potential, ±0.5 kcal/mol)

tautomer A	tautomer B	ΔH (A to B) (kcal/mol)	ΔG (A to B) (kcal/mol)
CC(O)=NC1CCN(C#N)C1	CC(=O)NC1CCN(C#N)C1	-12.6	-12.6
C=C(O)NC1CCN(C#N)C1	CC(=O)NC1CCN(C#N)C1	-25.3	-25.9
CC(O)=NC1CCN(C(=O)O)C1	CC(=O)NC1CCN(C(=O)O)C1	-12.7	-12.9
C=C(O)NC1CCN(C(=O)O)C1	CC(=O)NC1CCN(C(=O)O)C1	-24.7	-25.7